Distorted molecules, calculated positions (Å) and forces (eV/Å, ±0.009). Atoms in the order of the SMILES, hydrogens last

**O=[N+]([O-])/C=C/CC(F)(F)F**

Energy above the relaxed shape: 6.475 eV

atom x y z Fx Fy Fz
O1 1.210 1.040 -2.665 -3.921 -5.581 -12.602
N2 1.656 1.542 -1.791 -13.409 -17.250 7.530
O3 2.214 2.380 -1.628 15.768 21.961 3.491
C4 1.005 0.890 -0.516 1.827 1.521 5.351
C5 0.174 -0.161 -0.268 5.527 3.098 -10.764
C6 -0.089 -0.854 0.818 -4.561 -0.016 7.919
C7 -1.737 -0.806 0.827 7.190 0.576 9.976
F8 -2.130 -1.405 -0.114 -4.546 -3.279 -5.947
F9 -1.983 -1.500 2.107 -0.653 0.407 -2.282
F10 -2.172 0.392 1.090 -0.974 0.713 -1.150
H11 1.552 1.517 0.371 -1.727 -1.566 -1.706
H12 0.137 -0.758 -1.276 -0.805 1.080 1.491
H13 0.217 -1.897 0.796 -0.030 0.172 0.381
H14 0.090 -0.214 1.797 0.313 -1.833 -1.690

**COCc1cccc(S(=O)(=O)OC)c1**

Energy above the relaxed shape: 0.613 eV

atom x y z Fx Fy Fz
C1 -1.908 -1.522 3.141 9.669 -3.500 0.147
O2 -1.120 -0.832 2.131 -1.231 0.350 0.081
C3 0.238 -1.202 2.039 -0.375 -0.245 0.453
C4 0.860 -0.471 0.887 -0.074 0.029 -0.052
C5 2.069 0.201 1.024 -0.016 -0.023 0.008
C6 2.651 0.859 -0.059 -0.018 -0.010 0.001
C7 2.017 0.864 -1.291 -0.003 0.013 -0.009
C8 0.800 0.197 -1.421 0.003 -0.012 0.023
S9 -0.029 0.239 -2.969 0.013 -0.048 -0.019
O10 0.932 0.313 -4.009 -0.021 -0.002 0.009
O11 -1.049 -0.756 -2.960 0.022 0.033 0.000
O12 -0.707 1.665 -2.951 -0.016 0.021 0.009
C13 -1.837 1.831 -2.074 -0.021 0.005 -0.022
C14 0.219 -0.473 -0.354 0.042 0.024 0.010
H15 -2.815 -1.226 3.155 -5.979 2.140 -0.098
H16 -1.758 -2.636 2.927 -0.829 1.223 0.261
H17 -1.331 -1.388 4.119 -1.223 0.067 -0.838
H18 0.315 -2.286 1.884 0.020 -0.037 0.000
H19 0.767 -0.961 2.969 0.021 -0.008 -0.001
H20 2.564 0.211 1.985 0.006 0.006 0.017
H21 3.593 1.372 0.064 0.011 0.000 0.003
H22 2.449 1.365 -2.145 0.002 -0.004 -0.001
H23 -2.180 2.845 -2.239 0.007 -0.011 -0.002
H24 -2.612 1.114 -2.328 0.012 0.004 -0.001
H25 -1.528 1.704 -1.037 0.000 0.000 0.017
H26 -0.719 -0.989 -0.486 -0.024 -0.010 0.001

**C=C(C)CC(=O)C(=O)Cc1ccccc1**

Energy above the relaxed shape: 0.477 eV

atom x y z Fx Fy Fz
C1 0.717 -2.760 -0.026 0.351 -1.103 -2.152
C2 -0.222 -2.111 0.626 -0.217 1.791 1.898
C3 0.104 -1.234 1.885 -0.824 -0.960 -1.886
C4 -1.656 -2.054 0.163 -0.570 -0.826 1.729
C5 -1.976 -0.702 -0.340 -0.157 0.711 -1.309
O6 -2.659 0.136 0.199 -0.086 -0.090 0.457
C7 -1.410 -0.330 -1.732 1.072 -0.234 -0.728
O8 -1.198 -1.176 -2.588 -0.443 0.389 0.809
C9 -1.026 1.128 -1.935 0.276 -0.027 1.550
C10 0.059 1.517 -0.892 -0.748 -1.128 -1.550
C11 -0.230 2.349 0.190 0.060 -0.443 -0.551
C12 0.727 2.647 1.106 1.742 -0.073 0.932
C13 2.021 2.100 0.967 -0.522 -0.237 -0.721
C14 2.314 1.238 -0.084 -0.815 -0.127 -1.159
C15 1.301 0.923 -1.071 1.327 1.628 3.067
H16 0.444 -3.293 -0.994 0.518 0.595 1.402
H17 1.769 -2.728 0.259 -0.347 -0.088 0.018
H18 -0.171 -0.198 1.683 0.092 0.001 0.087
H19 -0.474 -1.596 2.717 -0.188 -0.056 0.438
H20 1.149 -1.318 2.082 0.680 0.105 0.290
H21 -1.784 -2.798 -0.611 -0.255 -0.041 -0.262
H22 -2.358 -2.249 1.035 0.805 0.093 -1.038
H23 -0.646 1.263 -2.928 0.042 -0.023 -0.524
H24 -1.891 1.740 -1.752 -0.413 0.307 -0.108
H25 -1.204 2.734 0.317 -0.972 0.312 -0.057
H26 0.551 3.276 1.974 -0.239 0.002 -0.264
H27 2.800 2.368 1.644 0.295 0.101 0.471
H28 3.327 0.848 -0.211 -0.380 0.056 0.114
H29 1.562 0.271 -1.854 -0.086 -0.637 -0.956

**COC(=O)[C@H]1C=C(C(C)=O)C1**

Energy above the relaxed shape: 2.141 eV

atom x y z Fx Fy Fz
C1 -0.707 2.030 -3.393 0.007 0.027 -0.016
O2 0.023 1.890 -2.168 0.021 0.001 0.055
C3 -0.599 1.160 -1.231 -0.105 -0.101 -0.083
O4 -1.692 0.673 -1.376 0.053 0.039 0.015
C5 0.263 1.007 -0.011 0.405 -1.313 0.674
C6 -0.354 0.256 1.143 3.325 -4.048 0.079
C7 0.722 -0.945 1.076 -7.302 12.635 -3.238
C8 0.761 -1.975 1.865 0.692 -4.627 2.991
C9 -0.233 -2.293 2.949 -0.146 0.289 -0.068
O10 1.710 -2.694 1.614 1.708 -2.439 0.466
C11 1.294 -0.180 -0.095 1.115 -0.738 -0.417
H12 -0.079 2.636 -4.036 -0.008 -0.005 0.007
H13 -1.659 2.521 -3.211 0.001 -0.003 0.006
H14 -0.886 1.056 -3.837 -0.005 -0.015 0.000
H15 0.729 1.960 0.236 0.034 -0.024 0.040
H16 -1.212 0.466 1.763 -0.094 0.029 0.040
H17 0.099 -3.165 3.504 0.067 0.020 -0.063
H18 -0.349 -1.444 3.622 -0.003 -0.023 0.020
H19 -1.207 -2.491 2.503 -0.011 -0.021 0.012
H20 2.329 0.101 0.081 0.114 0.151 -0.285
H21 1.225 -0.768 -1.008 0.135 0.167 -0.234

**C(=C\c1ccccc1)/Cc1ccccc1**

Energy above the relaxed shape: 9.877 eV

atom x y z Fx Fy Fz
C1 0.456 0.480 1.441 -2.402 -2.441 4.823
C2 0.597 0.440 0.187 -0.437 -0.617 -5.926
C3 1.454 1.450 -0.574 -21.248 -15.330 -8.830
C4 2.362 2.012 -0.203 14.551 6.873 16.815
C5 3.060 2.738 -0.924 10.095 9.399 -5.196
C6 2.851 2.934 -2.313 3.496 4.103 1.151
C7 1.722 2.497 -2.785 -3.661 -5.858 -2.246
C8 1.055 1.433 -1.936 0.987 4.566 -2.826
C9 -0.540 -0.487 2.297 3.938 2.878 0.552
C10 -1.244 -1.408 1.517 -7.426 -2.856 -5.750
C11 -2.634 -1.029 1.033 2.962 1.453 3.814
C12 -3.540 -1.876 0.385 1.087 2.883 -0.494
C13 -2.976 -2.941 -0.118 0.533 -8.389 -1.393
C14 -1.689 -3.534 0.373 -6.152 -3.010 -6.001
C15 -0.861 -2.764 0.874 -1.571 10.278 5.363
H16 0.986 1.132 2.072 0.682 0.921 0.577
H17 -0.031 -0.299 -0.538 1.517 1.771 2.053
H18 2.685 1.969 1.042 -0.943 0.031 -3.478
H19 4.006 3.479 -0.498 -2.671 -2.537 -0.934
H20 3.411 3.699 -2.991 -0.416 -1.570 1.778
H21 1.605 2.489 -3.927 -0.580 0.287 1.874
H22 0.215 1.049 -2.519 -0.003 -0.744 1.320
H23 -1.052 0.251 2.954 -0.398 -0.977 -0.563
H24 0.108 -1.084 2.929 0.447 0.215 0.538
H25 -2.986 -0.032 1.426 0.303 -1.072 -0.536
H26 -4.403 -1.480 -0.089 -0.981 0.230 0.241
H27 -3.580 -3.747 -0.762 1.113 2.133 1.248
H28 -1.255 -4.438 -0.066 -0.915 -0.080 0.131
H29 0.007 -2.960 1.139 8.096 -2.542 1.893

**CS(=O)(=O)CNC(=O)CN**

Energy above the relaxed shape: 1.100 eV

atom x y z Fx Fy Fz
C1 -2.231 1.086 0.165 -1.891 -2.081 -6.108
S2 -0.893 2.094 -0.232 -0.146 1.076 0.063
O3 -0.578 1.973 -1.637 -0.073 -0.033 0.778
O4 -1.177 3.388 0.353 0.388 -0.627 -0.449
C5 0.411 1.375 0.730 1.861 2.867 1.907
N6 0.937 0.191 0.220 1.157 -2.122 -1.858
C7 0.460 -1.017 0.644 -1.489 -0.207 1.782
O8 -0.391 -1.125 1.550 1.178 0.250 -1.230
C9 1.030 -2.275 0.011 -1.250 2.174 -3.746
N10 1.759 -1.824 -1.273 -0.739 -0.807 0.670
H11 -3.112 1.513 -0.501 1.686 -0.715 1.471
H12 -2.482 1.063 1.133 -0.688 0.228 3.568
H13 -2.096 -0.012 -0.220 0.062 2.098 0.736
H14 0.072 1.258 1.822 0.296 0.051 -1.755
H15 1.227 2.249 0.735 -1.653 -1.848 -0.057
H16 1.535 0.113 -0.661 -1.075 0.376 1.696
H17 0.229 -3.017 -0.144 0.290 0.480 0.049
H18 1.745 -2.669 0.618 1.899 -1.056 1.821
H19 2.464 -2.503 -1.482 0.711 -0.298 0.187
H20 1.196 -1.886 -2.118 -0.522 0.191 0.478